Calculated bonds broken and formed (gas phase, 298.15 K, bond dissociation enthalpies in kJ/mol, ±2 kJ/mol)

ON=CCC(c1ncc[nH]1)C1CCCCC1 + water, O -> cyclohexanol, OC1CCCCC1 + ON=CCCc1ncc[nH]1: ΔH 42.5 kJ/mol
  broken: C-C in ON=CCC(c1ncc[nH]1)C1CCCCC1 313.3, O-H in water, O 496.4
  formed: C-O in cyclohexanol, OC1CCCCC1 401.9, C-H in ON=CCCc1ncc[nH]1 365.3

ON=CCC1CCCN1 + methane, C -> CCC=NO + pyrrolidine, C1CCNC1: ΔH 28.5 kJ/mol
  broken: C-C in ON=CCC1CCCN1 284.3, C-H in methane, C 438.0
  formed: C-C in CCC=NO 315.1, C-H in pyrrolidine, C1CCNC1 378.7